**Computed bonds broken and formed (isolated molecules, 298.15 K, bond dissociation enthalpies in kcal/mol, ±0.5 kcal/mol)**

C=C(C)C1CCC(c2ccc(Cl)cc2)C1 + C (methane) -> Cc1ccc(Cl)cc1 + C=C(C)C1CCCC1 (isopropenylcyclopentane)
Broken: C-C in C=C(C)C1CCC(c2ccc(Cl)cc2)C1 100.4, C-H in C (methane) 104.7
Formed: C-C in Cc1ccc(Cl)cc1 103.9, C-H in C=C(C)C1CCCC1 (isopropenylcyclopentane) 96.5
ΔH = 205.1 - 200.4 = 4.7 kcal/mol

C=CC1CCC(Br)C1 + N (ammonia) -> C=CN + BrC1CCCC1 (bromocyclopentane)
Broken: C-C in C=CC1CCC(Br)C1 97.5, N-H in N (ammonia) 107.2
Formed: C-N in C=CN 102.1, C-H in BrC1CCCC1 (bromocyclopentane) 96.9
ΔH = 204.7 - 199.0 = 5.7 kcal/mol

C=CC1CCC(C(=O)OC)C1 + C (methane) -> CC=CC1CCC(C(=O)OC)C1 + [H][H] (hydrogen)
Broken: C-H in C=CC1CCC(C(=O)OC)C1 111.2, C-H in C (methane) 104.7
Formed: C-C in CC=CC1CCC(C(=O)OC)C1 101.6, H-H in [H][H] (hydrogen) 104.1
ΔH = 215.9 - 205.7 = 10.2 kcal/mol